# Bonds broken and formed, computed (gas phase, 298.15 K, bond dissociation enthalpies in kJ/mol, machine-learned potential, ±2 kJ/mol)

C#CCC(=NCc1cccs1)OC + ClCl (chlorine) → C#CCC(=NCCl)OC + Clc1cccs1 (2-chlorothiophene): ΔH -72.1 kJ/mol
  broken: C-C in C#CCC(=NCc1cccs1)OC 406.2, Cl-Cl in ClCl (chlorine) 242.0
  formed: C-Cl in C#CCC(=NCCl)OC 310.9, C-Cl in Clc1cccs1 (2-chlorothiophene) 409.4

C#CCCN=C(COC(F)(F)F)OC + C (methane) → COC(F)(F)F + C#CCCN=C(C)OC: ΔH 1.1 kJ/mol
  broken: O-C in C#CCCN=C(COC(F)(F)F)OC 370.3, C-H in C (methane) 438.0
  formed: O-C in COC(F)(F)F 406.9, C-H in C#CCCN=C(C)OC 400.3

C#CCN=C(C)OC + O (water) → C#CCN=C(CO)OC + [H][H] (hydrogen): ΔH 101.7 kJ/mol
  broken: C-H in C#CCN=C(C)OC 401.8, O-H in O (water) 496.4
  formed: C-O in C#CCN=C(CO)OC 361.1, H-H in [H][H] (hydrogen) 435.4

C=CCC(=NCF)OC + N (ammonia) → C=CN + COC(C)=NCF: ΔH 9.9 kJ/mol
  broken: C-C in C=CCC(=NCF)OC 392.5, N-H in N (ammonia) 448.6
  formed: C-N in C=CN 427.3, C-H in COC(C)=NCF 403.9